# Computed conformers (gas phase, atoms numbered as in the SMILES, hydrogens last, from a machine-learned potential, ±0.4 kJ/mol)

## CC[C@]1(N(C)c2ncccc2C(C)C)CCNC1

| conformer | shape | relative energy (kJ/mol) |
| --- | --- | --- |
| 1 | C1-C2-C3-N4 -56°; C2-C3-N4-C5 -61°; C3-N4-C6-N7 31°; C10-C11-C12-C13 39° | 0.00 |
| 2 | C1-C2-C3-N4 56°; C2-C3-N4-C5 -175°; C3-N4-C6-N7 33°; C10-C11-C12-C13 -59° | 3.29 |
| 3 | C1-C2-C3-N4 -50°; C2-C3-N4-C5 -61°; C3-N4-C6-N7 79°; C10-C11-C12-C13 -26° | 3.32 |
| 4 | C1-C2-C3-N4 -172°; C2-C3-N4-C5 -50°; C3-N4-C6-N7 -33°; C10-C11-C12-C13 -59° | 5.82 |
| 5 | C1-C2-C3-N4 168°; C2-C3-N4-C5 55°; C3-N4-C6-N7 -33°; C10-C11-C12-C13 -58°; hydrogen bond N17-H···N7 2.29 Å | 7.92 |

## CCC1(N(C)c2nnn[nH]2)CCCCC1

| conformer | shape | relative energy (kJ/mol) |
| --- | --- | --- |
| 1 | C1-C2-C3-N4 180°; C2-C3-N4-C5 -73°; C3-N4-C6-N7 -123°; C2 on C3 equatorial; N4 on C3 axial | 0.00 |
| 2 | C1-C2-C3-N4 52°; C2-C3-N4-C5 -102°; C3-N4-C6-N7 15°; C2 on C3 axial; N4 on C3 equatorial | 0.92 |
| 3 | C1-C2-C3-N4 -60°; C2-C3-N4-C5 -53°; C3-N4-C6-N7 -132°; C2 on C3 axial; N4 on C3 equatorial | 3.32 |
| 4 | C1-C2-C3-N4 -58°; C2-C3-N4-C5 137°; C3-N4-C6-N7 -159°; C2 on C3 axial; N4 on C3 equatorial | 7.87 |

## CC[C@]1(N(O)[Si](C)(C)C)CC[C@H](C)S1

| conformer | shape | relative energy (kJ/mol) |
| --- | --- | --- |
| 1 | C1-C2-C3-N4 -61°; C2-C3-N4-O5 176°; C3-N4-O5-H20 -79°; C3-N4-Si6-C7 51° | 0.00 |
| 2 | C1-C2-C3-N4 60°; C2-C3-N4-O5 65°; C3-N4-O5-H20 63°; C3-N4-Si6-C7 -81° | 2.80 |
| 3 | C1-C2-C3-N4 -62°; C2-C3-N4-O5 74°; C3-N4-O5-H20 79°; C3-N4-Si6-C7 -163° | 6.67 |
| 4 | C1-C2-C3-N4 171°; C2-C3-N4-O5 -68°; C3-N4-O5-H20 -109°; C3-N4-Si6-C7 166° | 8.65 |
| 5 | C1-C2-C3-N4 -62°; C2-C3-N4-O5 -177°; C3-N4-O5-H20 -81°; C3-N4-Si6-C7 66° | 9.00 |